**Enthalpies of isomers (computed, isolated molecules, 298.15 K, ±0.2 kcal/mol)**

C8H11N7O3S:

isomer: ΔH relative to the lowest isomer listed (kcal/mol)
NC[C@](O)(Cc1nnc2nnsc2n1)OC/C=N/O: 0.2
NC[C@](O)(Cc1nnc2nnsc2n1)OC/C=N\O: 0.0

C6H9NO3:

COC(=O)[C@H]1C[N@@]1[C@H]1CO1: 3.2
COC(=O)[C@H]1C[N@@]1[C@@H]1CO1: 2.6
COC(=O)[C@H]1C[N@]1[C@H]1CO1: 0.1
COC(=O)[C@H]1C[N@]1[C@@H]1CO1: 0.0